**Conformers of CN(C)/C(Cc1ccc(F)cc1)=N\O (computed, gas phase, atoms numbered as in the SMILES, hydrogens last, ±0.1 kcal/mol)**

| conformer | shape | relative energy (kcal/mol) |
| --- | --- | --- |
| 1 | C1-N2-C4-C5 -129°; N2-C4-C5-C6 63°; C4-C5-C6-C7 -140°; C4-N13-O14-H27 175° | 0.00 |
| 2 | C1-N2-C4-C5 -35°; N2-C4-C5-C6 -68°; C4-C5-C6-C7 -59°; C4-N13-O14-H27 -12° | 0.97 |
| 3 | C1-N2-C4-C5 -93°; N2-C4-C5-C6 -82°; C4-C5-C6-C7 -50°; C4-N13-O14-H27 10° | 1.78 |